Torsional energies (calculated, isolated molecules, the rest relaxed at each angle, atoms numbered as in the SMILES, hydrogens last, machine-learned potential, ±0.004 eV)

C=CCN1C(=O)CC(=O)NC1=O

| C1-C2-C3-N4 angle (degrees) | torsional energy (eV) |
| --- | --- |
| 0 | 0.021 |
| 15 | 0.029 |
| 30 | 0.052 |
| 45 | 0.072 |
| 60 | 0.074 |
| 75 | 0.054 |
| 90 | 0.021 |
| 105 | 0.000 |
| 120 | 0.002 |
| 135 | 0.021 |
| 150 | 0.056 |
| 165 | 0.095 |
| 180 | 0.116 |
| 195 | 0.095 |
| 210 | 0.056 |
| 225 | 0.021 |
| 240 | 0.002 |
| 255 | 0.000 |
| 270 | 0.021 |
| 285 | 0.054 |
| 300 | 0.074 |
| 315 | 0.072 |
| 330 | 0.052 |
| 345 | 0.029 |

CN(C)/C=C/CCl

| C4-C5-C6-Cl7 angle (degrees) | torsional energy (eV) |
| --- | --- |
| 0 | 0.083 |
| 15 | 0.083 |
| 30 | 0.095 |
| 45 | 0.109 |
| 60 | 0.104 |
| 75 | 0.064 |
| 90 | 0.020 |
| 105 | 0.000 |
| 120 | 0.007 |
| 135 | 0.033 |
| 150 | 0.082 |
| 165 | 0.142 |
| 180 | 0.179 |
| 195 | 0.142 |
| 210 | 0.082 |
| 225 | 0.033 |
| 240 | 0.007 |
| 255 | 0.000 |
| 270 | 0.020 |
| 285 | 0.064 |
| 300 | 0.104 |
| 315 | 0.109 |
| 330 | 0.095 |
| 345 | 0.083 |

CN(C)[C@@H]1COC1=O

| C1-N2-C4-C5 angle (degrees) | torsional energy (eV) |
| --- | --- |
| 0 | 0.247 |
| 15 | 0.167 |
| 30 | 0.087 |
| 45 | 0.043 |
| 60 | 0.052 |
| 75 | 0.117 |
| 90 | 0.216 |
| 105 | 0.303 |
| 120 | 0.324 |
| 135 | 0.261 |
| 150 | 0.151 |
| 165 | 0.053 |
| 180 | 0.004 |
| 195 | 0.010 |
| 210 | 0.058 |
| 225 | 0.126 |
| 240 | 0.167 |
| 255 | 0.125 |
| 270 | 0.044 |
| 285 | 0.000 |
| 300 | 0.031 |
| 315 | 0.122 |
| 330 | 0.221 |
| 345 | 0.272 |

CC(=O)CC(Cl)Cl

| C2-C4-C5-Cl6 angle (degrees) | torsional energy (eV) |
| --- | --- |
| 0 | 0.280 |
| 15 | 0.232 |
| 30 | 0.155 |
| 45 | 0.070 |
| 60 | 0.013 |
| 75 | 0.002 |
| 90 | 0.040 |
| 105 | 0.091 |
| 120 | 0.112 |
| 135 | 0.081 |
| 150 | 0.031 |
| 165 | 0.000 |
| 180 | 0.015 |
| 195 | 0.000 |
| 210 | 0.031 |
| 225 | 0.081 |
| 240 | 0.112 |
| 255 | 0.091 |
| 270 | 0.040 |
| 285 | 0.002 |
| 300 | 0.013 |
| 315 | 0.070 |
| 330 | 0.155 |
| 345 | 0.232 |

CC[C@@H](C)c1cccs1

| C1-C2-C3-C4 angle (degrees) | torsional energy (eV) |
| --- | --- |
| 0 | 0.260 |
| 15 | 0.220 |
| 30 | 0.140 |
| 45 | 0.070 |
| 60 | 0.040 |
| 75 | 0.051 |
| 90 | 0.095 |
| 105 | 0.149 |
| 120 | 0.166 |
| 135 | 0.127 |
| 150 | 0.064 |
| 165 | 0.011 |
| 180 | 0.000 |
| 195 | 0.041 |
| 210 | 0.120 |
| 225 | 0.201 |
| 240 | 0.232 |
| 255 | 0.194 |
| 270 | 0.124 |
| 285 | 0.073 |
| 300 | 0.063 |
| 315 | 0.091 |
| 330 | 0.151 |
| 345 | 0.225 |

C=C(C(F)F)[C@@H]1CO1

| C1-C2-C3-F4 angle (degrees) | torsional energy (eV) |
| --- | --- |
| 0 | 0.044 |
| 15 | 0.062 |
| 30 | 0.095 |
| 45 | 0.131 |
| 60 | 0.150 |
| 75 | 0.135 |
| 90 | 0.100 |
| 105 | 0.067 |
| 120 | 0.050 |
| 135 | 0.053 |
| 150 | 0.077 |
| 165 | 0.109 |
| 180 | 0.118 |
| 195 | 0.086 |
| 210 | 0.041 |
| 225 | 0.009 |
| 240 | 0.000 |
| 255 | 0.015 |
| 270 | 0.049 |
| 285 | 0.091 |
| 300 | 0.114 |
| 315 | 0.100 |
| 330 | 0.068 |
| 345 | 0.046 |